Electron affinities of radicals, computed (isolated molecules, 298.15 K, machine-learned potential, ±3 kJ/mol):

radical	anion	electron affinity (kJ/mol)
[CH2]C(=O)OCNc1cccc(C(=O)O)c1	[CH2-]C(=O)OCNc1cccc(C(=O)O)c1	241
CC(=O)OC[N]c1cccc(C(=O)O)c1	CC(=O)OC[N-]c1cccc(C(=O)O)c1	231
CC(=O)OCNc1cccc(C([O])=O)c1	CC(=O)OCNc1cccc(C(=O)[O-])c1	349
[NH]C(=O)c1cccc(CCF)c1	[NH-]C(=O)c1cccc(CCF)c1	307
[C]#Cc1cccc(C(=O)NCS(C)(=O)=O)c1	[C-]#Cc1cccc(C(=O)NCS(C)(=O)=O)c1	352
C#Cc1cccc(C(=O)[N]CS(C)(=O)=O)c1	C#Cc1cccc(C(=O)[N-]CS(C)(=O)=O)c1	371
C#Cc1cccc(C(=O)N[CH]S(C)(=O)=O)c1	C#Cc1cccc(C(=O)N[CH-]S(C)(=O)=O)c1	208
C#Cc1cccc(C(=O)NCS([CH2])(=O)=O)c1	C#Cc1cccc(C(=O)NCS([CH2-])(=O)=O)c1	254
C=C[CH]C(=O)Nc1cccc(Br)c1	C=C[CH-]C(=O)Nc1cccc(Br)c1	210
C=CCC(=O)[N]c1cccc(Br)c1	C=CCC(=O)[N-]c1cccc(Br)c1	295
[NH]Cc1c[nH]c2cc(Cc3ccccc3)ccc12	[NH-]Cc1c[nH]c2cc(Cc3ccccc3)ccc12	88
NCC1=C[N]c2cc(Cc3ccccc3)ccc21	NCc1c[n-]c2cc(Cc3ccccc3)ccc12	248
CP([CH]C(N)=O)c1nc(O)nc(C(F)(F)F)n1	CP([CH-]C(N)=O)c1nc(O)nc(C(F)(F)F)n1	258
CP(CC([NH])=O)c1nc(O)nc(C(F)(F)F)n1	CP(CC([NH-])=O)c1nc(O)nc(C(F)(F)F)n1	340
CP(CC(N)=O)c1nc([O])nc(C(F)(F)F)n1	CP(CC(N)=O)c1nc([O-])nc(C(F)(F)F)n1	483
CNC12CCCCC1([N]O)CCCS2	CNC12CCCCC1([N-]O)CCCS2	63
CNC12CCCCC1(N[O])CCCS2	CNC12CCCCC1(N[O-])CCCS2	75
O=C(O)[CH]NC(=O)NCCO	O=C(O)[CH-]NC(=O)NCCO	202
O=C(O)C[N]C(=O)NCCO	O=C(O)C[N-]C(=O)NCCO	342
O=C(O)CNC(=O)[N]CCO	O=C(O)CNC(=O)[N-]CCO	316